Vibrations (calculated, isolated molecules, harmonic)

**CN(C)/N=C/C=C\C(C)(C)C, C9H18N2**

Vibrational wavenumbers, cm⁻¹: 44, 61, 82, 136, 194, 202, 218, 234, 246, 259, 273, 286, 297, 370, 372, 385, 397, 424, 475, 557, 576, 678, 760, 768, 862, 916, 920, 947, 950, 962, 998, 1054, 1055, 1062, 1072, 1118, 1136, 1167, 1242, 1247, 1255, 1299, 1309, 1312, 1368, 1400, 1401, 1427, 1437, 1448, 1462, 1485, 1491, 1491, 1492, 1495, 1509, 1510, 1514, 1521, 1524, 1604, 1676, 2971, 2987, 3025, 3029, 3033, 3086, 3098, 3102, 3103, 3105, 3109, 3121, 3122, 3138, 3141, 3159, 3164, 3175
Zero-point energy: 163.1 kcal/mol
Entropy at 298.15 K (vibrations below 60 cm^-1 counted as 60): 472.2 J/(mol K)
Rotational constants (GHz): 2.551, 0.453, 0.424

**CN(C)/N=C/C=C\C(F)(F)F, C6H9F3N2**

Vibrational wavenumbers, cm⁻¹: 29, 53, 77, 121, 183, 193, 219, 265, 285, 298, 385, 392, 446, 494, 528, 579, 589, 611, 738, 745, 848, 867, 901, 997, 1066, 1085, 1102, 1120, 1161, 1163, 1214, 1237, 1286, 1312, 1328, 1382, 1438, 1449, 1468, 1494, 1496, 1516, 1524, 1606, 1683, 2988, 3000, 3092, 3102, 3148, 3163, 3165, 3190, 3228
Zero-point energy: 95.8 kcal/mol
Entropy at 298.15 K (vibrations below 60 cm^-1 counted as 60): 444.4 J/(mol K)
Rotational constants (GHz): 2.762, 0.461, 0.428

**CN(C)/N=C\C=C/C(F)(F)F, C6H9F3N2**

Vibrational wavenumbers, cm⁻¹: 27, 41, 82, 111, 154, 219, 242, 246, 297, 339, 388, 417, 432, 498, 526, 564, 631, 678, 764, 777, 819, 846, 931, 1006, 1021, 1050, 1081, 1119, 1178, 1180, 1199, 1230, 1253, 1274, 1297, 1372, 1430, 1439, 1468, 1490, 1501, 1504, 1519, 1626, 1692, 2992, 3001, 3102, 3107, 3146, 3154, 3182, 3190, 3217
Zero-point energy: 95.9 kcal/mol
Entropy at 298.15 K (vibrations below 60 cm^-1 counted as 60): 442.1 J/(mol K)
Rotational constants (GHz): 3.000, 0.461, 0.447